**Enthalpies of isomers (computed, gas phase, 298.15 K, ±1.3 kJ/mol)**

**C14H20N4O4**

{"isomer": "CC(=O)[C@@]12CC[C@@H](CO/N=C\\c3nnc[nH]3)O[C@H]1CCOC2", "enthalpy_above_the_lowest_of_these_kj_per_mol": 0}
{"isomer": "CC(=O)[C@@]12CC[C@@H](CO/N=C\\c3nnc[nH]3)O[C@@H]1CCOC2", "enthalpy_above_the_lowest_of_these_kj_per_mol": 14}
{"isomer": "CC(=O)[C@@]12CC[C@H](CO/N=C/c3nnc[nH]3)O[C@@H]1CCOC2", "enthalpy_above_the_lowest_of_these_kj_per_mol": 14}
{"isomer": "CC(=O)[C@@]12CC[C@@H](CO/N=C/c3nnc[nH]3)O[C@H]1CCOC2", "enthalpy_above_the_lowest_of_these_kj_per_mol": 27}

**C4H4ClF**

{"isomer": "C#CC[C@@H](F)Cl", "enthalpy_above_the_lowest_of_these_kj_per_mol": 0}
{"isomer": "FC=C=CCCl", "enthalpy_above_the_lowest_of_these_kj_per_mol": 24}
{"isomer": "FCC#CCCl", "enthalpy_above_the_lowest_of_these_kj_per_mol": 27}
{"isomer": "FCCC#CCl", "enthalpy_above_the_lowest_of_these_kj_per_mol": 36}
{"isomer": "FC#CCCCl", "enthalpy_above_the_lowest_of_these_kj_per_mol": 75}